Bond lengths and angles of CS(=O)(=O)[C@H]1CCC=C[C@H]1c1ccc(N)cc1, calculated (isolated molecules, atoms numbered as in the SMILES, hydrogens last)

bond	length (Å)
C1-S2	1.768
S2=O3	1.437
S2=O4	1.437
S2-C5	1.789
C5-C6	1.523
C6-C7	1.526
C7-C8	1.501
C8=C9	1.335
C9-C10	1.507
C10-C11	1.517
C11:C12	1.395
C12:C13	1.389
C13:C14	1.396
C14-N15	1.395
C14:C16	1.397
C16:C17	1.388
C10-C5	1.541
C17:C11	1.396

angle	value (degrees)
C1-S2-O3	108.5
C1-S2-O4	106.7
C1-S2-C5	107.3
O3-S2-O4	119.5
O3-S2-C5	107.9
O4-S2-C5	106.3
S2-C5-C6	112.5
S2-C5-C10	115.3
C6-C5-C10	112.8
C5-C6-C7	108.9
C6-C7-C8	112.0
C7-C8-C9	123.9
C8-C9-C10	124.4
C9-C10-C11	111.2